**Calculated bonds broken and formed (gas phase, 298.15 K, bond dissociation enthalpies in kJ/mol, ±2 kJ/mol)**

CC(=O)N1CCC(C)C1 + hydrogen peroxide, OO -> acetic acid, CC(=O)O + CC1CCN(O)C1; broken C-N in CC(=O)N1CCC(C)C1 379.9, O-O in hydrogen peroxide, OO 209.5; formed C-O in acetic acid, CC(=O)O 457.5, N-O in CC1CCN(O)C1 247.9; ΔH 589.4 - 705.4 = -116.0 kJ/mol